Computed bonds broken and formed (isolated molecules, 298.15 K, bond dissociation enthalpies in kJ/mol, from a machine-learned potential, ±2 kJ/mol)

CSc1ccncc1C(C)=O + ClCl → CSc1cc(Cl)ncc1C(C)=O + Cl
Broken: C-H in CSc1ccncc1C(C)=O 450.1, Cl-Cl in ClCl 242.0
Formed: C-Cl in CSc1cc(Cl)ncc1C(C)=O 388.5, H-Cl in Cl 431.1
ΔH = 692.1 - 819.6 = -127.5 kJ/mol

CSc1ccncc1C(N)=O + [H][H] → CSc1ccncc1C=O + N
Broken: C-N in CSc1ccncc1C(N)=O 401.3, H-H in [H][H] 435.4
Formed: C-H in CSc1ccncc1C=O 373.4, N-H in N 448.6
ΔH = 836.7 - 822.0 = 14.7 kJ/mol